Bond dissociation enthalpies (calculated, isolated molecules, 298.15 K, some bonds left out, from a machine-learned potential, ±0.02 eV):

CC(=O)NN1CCN(N)CC1

{"bond": "C-C", "radicals_formed": "[CH3] + NN1CCN(N[C]=O)CC1", "bond_dissociation_enthalpy_ev": 3.808}
{"bond": "C-N", "radicals_formed": "C[C]=O + [NH]N1CCN(N)CC1", "bond_dissociation_enthalpy_ev": 3.320}
{"bond": "N-N", "radicals_formed": "CC([NH])=O + NN1CC[N]CC1", "bond_dissociation_enthalpy_ev": 3.143}
{"bond": "N-N", "radicals_formed": "CC(=O)NN1CC[N]CC1 + [NH2]", "bond_dissociation_enthalpy_ev": 2.814}
{"bond": "C-H", "radicals_formed": "[CH2]C(=O)NN1CCN(N)CC1 + [H]", "bond_dissociation_enthalpy_ev": 4.261}
{"bond": "N-H", "radicals_formed": "CC(=O)[N]N1CCN(N)CC1 + [H]", "bond_dissociation_enthalpy_ev": 3.673}
{"bond": "C-H", "radicals_formed": "CC(=O)NN1[CH]CN(N)CC1 + [H]", "bond_dissociation_enthalpy_ev": 4.125}
{"bond": "C-H", "radicals_formed": "CC(=O)NN1C[CH]N(N)CC1 + [H]", "bond_dissociation_enthalpy_ev": 4.076}
{"bond": "N-H", "radicals_formed": "CC(=O)NN1CCN([NH])CC1 + [H]", "bond_dissociation_enthalpy_ev": 3.573}

COC(=O)N1CCC(NC(C)=O)CC1=O

{"bond": "C-O", "radicals_formed": "[CH3] + CC(=O)NC1CCN(C([O])=O)C(=O)C1", "bond_dissociation_enthalpy_ev": 3.605}
{"bond": "C-O", "radicals_formed": "C[O] + CC(=O)NC1CCN([C]=O)C(=O)C1", "bond_dissociation_enthalpy_ev": 4.160}
{"bond": "C-N", "radicals_formed": "CO[C]=O + CC(=O)NC1CC[N]C(=O)C1", "bond_dissociation_enthalpy_ev": 4.169}
{"bond": "C-N", "radicals_formed": "COC(=O)N1CC[CH]CC1=O + CC([NH])=O", "bond_dissociation_enthalpy_ev": 4.086}
{"bond": "C-N", "radicals_formed": "COC(=O)N1CCC([NH])CC1=O + C[C]=O", "bond_dissociation_enthalpy_ev": 4.190}
{"bond": "C-C", "radicals_formed": "COC(=O)N1CCC(N[C]=O)CC1=O + [CH3]", "bond_dissociation_enthalpy_ev": 3.842}
{"bond": "C-H", "radicals_formed": "[CH2]OC(=O)N1CCC(NC(C)=O)CC1=O + [H]", "bond_dissociation_enthalpy_ev": 4.324}
{"bond": "C-H", "radicals_formed": "COC(=O)N1[CH]CC(NC(C)=O)CC1=O + [H]", "bond_dissociation_enthalpy_ev": 4.118}
{"bond": "C-H", "radicals_formed": "COC(=O)N1C[CH]C(NC(C)=O)CC1=O + [H]", "bond_dissociation_enthalpy_ev": 4.323}
{"bond": "C-H", "radicals_formed": "COC(=O)N1CC[C](NC(C)=O)CC1=O + [H]", "bond_dissociation_enthalpy_ev": 4.052}
{"bond": "N-H", "radicals_formed": "COC(=O)N1CCC([N]C(C)=O)CC1=O + [H]", "bond_dissociation_enthalpy_ev": 4.662}
{"bond": "C-H", "radicals_formed": "[CH2]C(=O)NC1CCN(C(=O)OC)C(=O)C1 + [H]", "bond_dissociation_enthalpy_ev": 4.269}
{"bond": "C-H", "radicals_formed": "COC(=O)N1CCC(NC(C)=O)[CH]C1=O + [H]", "bond_dissociation_enthalpy_ev": 4.046}

C=Cc1cccc2cc(C(C)(C)C)[nH]c12

{"bond": "C-C", "radicals_formed": "[CH]=C + CC(C)(C)c1cc2ccc[c]c2[nH]1", "bond_dissociation_enthalpy_ev": 5.080}
{"bond": "C-C", "radicals_formed": "C=Cc1cccc2c[c][nH]c12 + C[C](C)C", "bond_dissociation_enthalpy_ev": 4.676}
{"bond": "C-C", "radicals_formed": "C=Cc1cccc2cc([C](C)C)[nH]c12 + [CH3]", "bond_dissociation_enthalpy_ev": 3.198}
{"bond": "C-H", "radicals_formed": "[CH]=Cc1cccc2cc(C(C)(C)C)[nH]c12 + [H]", "bond_dissociation_enthalpy_ev": 4.701}
{"bond": "C-H", "radicals_formed": "C=[C]c1cccc2cc(C(C)(C)C)[nH]c12 + [H]", "bond_dissociation_enthalpy_ev": 4.404}
{"bond": "C-H", "radicals_formed": "C=Cc1[c]ccc2cc(C(C)(C)C)[nH]c12 + [H]", "bond_dissociation_enthalpy_ev": 4.906}
{"bond": "C-H", "radicals_formed": "C=Cc1c[c]cc2cc(C(C)(C)C)[nH]c12 + [H]", "bond_dissociation_enthalpy_ev": 4.900}
{"bond": "C-H", "radicals_formed": "C=Cc1cc[c]c2cc(C(C)(C)C)[nH]c12 + [H]", "bond_dissociation_enthalpy_ev": 4.906}
{"bond": "C-H", "radicals_formed": "C=Cc1cccc2[c]c(C(C)(C)C)[nH]c12 + [H]", "bond_dissociation_enthalpy_ev": 5.176}
{"bond": "C-H", "radicals_formed": "[CH2]C(C)(C)c1cc2cccc(C=C)c2[nH]1 + [H]", "bond_dissociation_enthalpy_ev": 4.422}
{"bond": "N-H", "radicals_formed": "C=Cc1cccc2c1[N]C(C(C)(C)C)=C2 + [H]", "bond_dissociation_enthalpy_ev": 3.925}

CC(=O)C1CCCC(C(F)(F)F)N1

{"bond": "C-C", "radicals_formed": "[CH3] + O=[C]C1CCCC(C(F)(F)F)N1", "bond_dissociation_enthalpy_ev": 3.630}
{"bond": "C-C", "radicals_formed": "C[C]=O + FC(F)(F)C1CCC[CH]N1", "bond_dissociation_enthalpy_ev": 3.295}
{"bond": "C-C", "radicals_formed": "CC(=O)C1CCC[CH]N1 + F[C](F)F", "bond_dissociation_enthalpy_ev": 4.011}
{"bond": "C-F", "radicals_formed": "CC(=O)C1CCCC([C](F)F)N1 + [F]", "bond_dissociation_enthalpy_ev": 5.548}
{"bond": "C-H", "radicals_formed": "[CH2]C(=O)C1CCCC(C(F)(F)F)N1 + [H]", "bond_dissociation_enthalpy_ev": 4.156}
{"bond": "C-H", "radicals_formed": "CC(=O)C1[CH]CCC(C(F)(F)F)N1 + [H]", "bond_dissociation_enthalpy_ev": 4.330}
{"bond": "C-H", "radicals_formed": "CC(=O)C1C[CH]CC(C(F)(F)F)N1 + [H]", "bond_dissociation_enthalpy_ev": 4.306}
{"bond": "C-H", "radicals_formed": "CC(=O)C1CC[CH]C(C(F)(F)F)N1 + [H]", "bond_dissociation_enthalpy_ev": 4.392}
{"bond": "C-H", "radicals_formed": "CC(=O)C1CCC[C](C(F)(F)F)N1 + [H]", "bond_dissociation_enthalpy_ev": 3.911}
{"bond": "N-H", "radicals_formed": "CC(=O)C1CCCC(C(F)(F)F)[N]1 + [H]", "bond_dissociation_enthalpy_ev": 4.142}

NC(=O)c1nccc(C(=O)O)n1

{"bond": "C-N", "radicals_formed": "[NH2] + O=[C]c1nccc(C(=O)O)n1", "bond_dissociation_enthalpy_ev": 4.509}
{"bond": "C-C", "radicals_formed": "N[C]=O + O=C(O)c1ccn[c]n1", "bond_dissociation_enthalpy_ev": 4.251}
{"bond": "C-C", "radicals_formed": "NC(=O)c1n[c]ccn1 + O=[C]O", "bond_dissociation_enthalpy_ev": 4.373}
{"bond": "C-O", "radicals_formed": "NC(=O)c1nccc([C]=O)n1 + [OH]", "bond_dissociation_enthalpy_ev": 4.951}
{"bond": "N-H", "radicals_formed": "[NH]C(=O)c1nccc(C(=O)O)n1 + [H]", "bond_dissociation_enthalpy_ev": 5.057}
{"bond": "C-H", "radicals_formed": "NC(=O)c1n[c]cc(C(=O)O)n1 + [H]", "bond_dissociation_enthalpy_ev": 4.709}
{"bond": "C-H", "radicals_formed": "NC(=O)c1nc[c]c(C(=O)O)n1 + [H]", "bond_dissociation_enthalpy_ev": 5.098}
{"bond": "O-H", "radicals_formed": "NC(=O)c1nccc(C([O])=O)n1 + [H]", "bond_dissociation_enthalpy_ev": 4.966}

Fc1ccc(C2CCCC2)cc1

{"bond": "C-F", "radicals_formed": "[F] + [c]1ccc(C2CCCC2)cc1", "bond_dissociation_enthalpy_ev": 5.488}
{"bond": "C-C", "radicals_formed": "Fc1cc[c]cc1 + [CH]1CCCC1", "bond_dissociation_enthalpy_ev": 4.326}
{"bond": "C-H", "radicals_formed": "Fc1[c]cc(C2CCCC2)cc1 + [H]", "bond_dissociation_enthalpy_ev": 4.980}
{"bond": "C-H", "radicals_formed": "Fc1c[c]c(C2CCCC2)cc1 + [H]", "bond_dissociation_enthalpy_ev": 4.871}
{"bond": "C-H", "radicals_formed": "Fc1ccc([C]2CCCC2)cc1 + [H]", "bond_dissociation_enthalpy_ev": 3.600}
{"bond": "C-H", "radicals_formed": "Fc1ccc(C2[CH]CCC2)cc1 + [H]", "bond_dissociation_enthalpy_ev": 4.193}
{"bond": "C-H", "radicals_formed": "Fc1ccc(C2C[CH]CC2)cc1 + [H]", "bond_dissociation_enthalpy_ev": 4.166}

CC(O)(O)c1ccc([N+](=O)[O-])cc1

{"bond": "C-C", "radicals_formed": "[CH3] + O=[N+]([O-])c1ccc([C](O)O)cc1", "bond_dissociation_enthalpy_ev": 3.303}
{"bond": "C-O", "radicals_formed": "C[C](O)c1ccc([N+](=O)[O-])cc1 + [OH]", "bond_dissociation_enthalpy_ev": 3.749}
{"bond": "C-C", "radicals_formed": "C[C](O)O + O=[N+]([O-])c1cc[c]cc1", "bond_dissociation_enthalpy_ev": 4.388}
{"bond": "C-H", "radicals_formed": "[CH2]C(O)(O)c1ccc([N+](=O)[O-])cc1 + [H]", "bond_dissociation_enthalpy_ev": 4.480}
{"bond": "O-H", "radicals_formed": "CC([O])(O)c1ccc([N+](=O)[O-])cc1 + [H]", "bond_dissociation_enthalpy_ev": 4.682}
{"bond": "C-H", "radicals_formed": "CC(O)(O)c1[c]cc([N+](=O)[O-])cc1 + [H]", "bond_dissociation_enthalpy_ev": 4.942}
{"bond": "C-H", "radicals_formed": "CC(O)(O)c1c[c]c([N+](=O)[O-])cc1 + [H]", "bond_dissociation_enthalpy_ev": 5.005}
{"bond": "C-N", "radicals_formed": "CC(O)(O)c1cc[c]cc1 + O=[N+][O-]", "bond_dissociation_enthalpy_ev": 3.202}